Acidities, calculated (isolated molecules, 298.15 K, ±1.9 kJ/mol)

**OB(O)NCC1CC1**

| ion formed | atom | deprotonation enthalpy (kJ/mol) |
| --- | --- | --- |
| [O-]B(O)NCC1CC1 | O | 1517 |
| OB(O)[N-]CC1CC1 | N | 1574 |

**NC(=O)C(Cl)CO**

| ion formed | atom | deprotonation enthalpy (kJ/mol) |
| --- | --- | --- |
| [NH-]C(=O)C(Cl)CO | N | 1448 |
| NC(=O)[C-](Cl)CO | C | 1503 |

**CCCS**

| ion formed | atom | deprotonation enthalpy (kJ/mol) |
| --- | --- | --- |
| CCC[S-] | S | 1485 |

**O=[N+]([O-])Cc1cccs1**

| ion formed | atom | deprotonation enthalpy (kJ/mol) |
| --- | --- | --- |
| O=[N+]([O-])[CH-]c1cccs1 | C | 1411 |

**[O-][O+]=CCCO**

| ion formed | atom | deprotonation enthalpy (kJ/mol) |
| --- | --- | --- |
| [O-][O+]=C[CH-]CO | C | 1395 |

**C=CCC(N)[SiH3]**

| ion formed | atom | deprotonation enthalpy (kJ/mol) |
| --- | --- | --- |
| C=CCC([NH-])[SiH3] | N | 1606 |

**C=Cc1ccc(O)s1**

| ion formed | atom | deprotonation enthalpy (kJ/mol) |
| --- | --- | --- |
| C=Cc1ccc([O-])s1 | O | 1384 |

**C=C(O)COC(F)(F)F**

| ion formed | atom | deprotonation enthalpy (kJ/mol) |
| --- | --- | --- |
| C=C([O-])COC(F)(F)F | O | 1443 |